Reaction thermochemistry, calculated (gas phase, 298.15 K, ±3 kJ/mol)

reaction: type, reaction enthalpy (kJ/mol), Gibbs energy of reaction (kJ/mol)
COCCC#CC1CCC1 + ClCl → COCCC#CC1(Cl)CCC1 + Cl: chlorination of a saturated carbon, -125.2, -121.9
COCCC#CC1CCC1 + ClCl → COC(Cl)CC#CC1CCC1 + Cl: chlorination of a saturated carbon, -141.9, -137.2
COCCC#CC1CCC1 + [H][H] → COCCC=CC1CCC1: hydrogenation of the C#C bond to C=C, -162.0, -122.8
COCCC#CC1CCC1 + C → C#CCCOC + CC1CCC1: exchange of groups with methane, 27.4, 20.9
C#CC(O)C=Cc1ccccc1 + ClCl → C#CC(O)C=Cc1ccccc1Cl + Cl: chlorination of the aromatic ring, -120.7, -117.4
C#CC(O)C=Cc1ccccc1 + O[N+](=O)[O-] → C#CC(O)C=Cc1ccccc1[N+](=O)[O-] + O: nitration of the aromatic ring with nitric acid, -109.8, -102.7
C#CC(O)C=Cc1ccccc1 + C → C#C + CC(O)C=Cc1ccccc1: exchange of groups with methane, 10.9, 10.8
C#CC(O)C=Cc1ccccc1 + BrBr → C#CC(O)C(Br)C(Br)c1ccccc1: addition of bromine to the C=C bond, -112.9, -62.1